## Calculated proton affinities of O=CC1=CC1Cl (gas phase, 298.15 K, ±0.4 kcal/mol)

| ion formed | atom | proton affinity (kcal/mol) |
| --- | --- | --- |
| [OH+]=CC1=CC1Cl | O | 184.9 |